## Electron affinities of radicals, computed (gas phase, 298.15 K, machine-learned potential, ±3 kJ/mol)

| radical | anion | electron affinity (kJ/mol) |
| --- | --- | --- |
| CC(=O)Oc1cc2ccc([O])cc2o1 | CC(=O)Oc1cc2ccc([O-])cc2o1 | 223.7 |
| [CH2]C(=O)c1cc2ccc(OC(C)=O)cc2o1 | [CH2-]C(=O)c1cc2ccc(OC(C)=O)cc2o1 | 226.9 |
| [CH2]S(=O)(=O)c1ccc2cc(OC(C)=O)oc2c1 | [CH2-]S(=O)(=O)c1ccc2cc(OC(C)=O)oc2c1 | 230.2 |
| [CH2]C(=O)Oc1ccc2cc(C(F)(F)F)oc2c1 | [CH2-]C(=O)Oc1ccc2cc(C(F)(F)F)oc2c1 | 237.8 |
| [CH2]C(=O)Oc1ccc2cc(C(C)=O)oc2c1 | [CH2-]C(=O)Oc1ccc2cc(C(C)=O)oc2c1 | 239.2 |
| [CH2]C(=O)Oc1cc2ccc(O)cc2o1 | [CH2-]C(=O)Oc1cc2ccc(O)cc2o1 | 239.3 |
| [CH2]C(=O)Oc1cc2ccccc2o1 | [CH2-]C(=O)Oc1cc2ccccc2o1 | 242.7 |
| [CH2]C(=O)Oc1cc2ccc(S(C)(=O)=O)cc2o1 | [CH2-]C(=O)Oc1cc2ccc(S(C)(=O)=O)cc2o1 | 279.8 |